## Computed electron affinities of radicals (gas phase, 298.15 K, ±0.5 kcal/mol)

radical,anion,electron affinity (kcal/mol)
CP(C)PC[CH]C#N,CP(C)PC[CH-]C#N,38.7
[CH2]S(=O)(=O)CPP(C)C,[CH2-]S(=O)(=O)CPP(C)C,54.9
CP(C)P[CH]S(C)(=O)=O,CP(C)P[CH-]S(C)(=O)=O,60.5
CPB([O])O,CPB([O-])O,65.0
CP(C)PCB([O])O,CP(C)PCB([O-])O,76.3